**Calculated reaction energies (isolated molecules, 298.15 K, from a machine-learned potential, ±0.6 kcal/mol)**

reaction                                                             heat of reaction (kcal/mol)
CP(C)COS(C)(=O)=O + ClCl → CP(C)C(Cl)OS(C)(=O)=O + Cl                -29.8
CP(C)COS(C)(=O)=O + N → CP(C)CN + CS(=O)(=O)O                        1.7
CP(C)COS(C)(=O)=O + ClCl → CP(C)COS(=O)(=O)CCl + Cl                  -22.7
CP(C)COS(C)(=O)=O + O → CP(C)CO + CS(=O)(=O)O                        5.4
COC1C=C1C(F)(F)F + Br → COC1C(Br)C1C(F)(F)F                          -37.8
COC1C=C1C(F)(F)F + O → COC1CC1(O)C(F)(F)F                            -33.6
COC1C=C1C(F)(F)F + Br → COC1CC1(Br)C(F)(F)F                          -37.0
COC1C=C1C(F)(F)F + C → COC1C=C1C + FC(F)F                            0.3
COC1C=C1C(F)(F)F + Cl → COC1CC1(Cl)C(F)(F)F                          -35.2
COC1C=C1C(F)(F)F + BrBr → COC1C(Br)C1(Br)C(F)(F)F                    -41.8
COC1C=C1C(F)(F)F + [H][H] → COC1CC1C(F)(F)F                          -55.4
COC1C=C1C(F)(F)F + Cl → COC1C(Cl)C1C(F)(F)F                          -35.8
Cc1coc(Br)n1 + Cl → Cc1coc(Cl)n1 + Br                                0.5
Cc1coc(Br)n1 + ClCl → ClCc1coc(Br)n1 + Cl                            -24.9
Cc1coc(Br)n1 + O[N+](=O)[O-] → Cc1nc(Br)oc1[N+](=O)[O-] + O          -22.6
C=CNC(C=C)CO + [H][H] → C=CC(CO)NCC                                  -25.0
C=CNC(C=C)CO + C → C=CNC(C)C=C + CO                                  7.3
C=CNC(C=C)CO + ClCl → C=CNC(Cl)(C=C)CO + Cl                          -32.1
C=CNC(C=C)CO + O → C=CC(CO)NCCO                                      -4.6
C=CNC(C=C)CO + Cl → C=CC(CO)NCCCl                                    -9.9
C=CNC(C=C)CO + O → C=CNC(CO)C(C)O                                    -11.9
C=CNC(C=C)CO + Br → C=CNC(CO)C(C)Br                                  -19.3
C=CNC(C=C)CO → C=CNC(=C)C=C + O                                      2.1
N=CC(F)(F)F + C → CC=N + FC(F)F                                      1.5
N=CC(F)(F)F + [H][H] → NCC(F)(F)F                                    -31.0
N=CC(F)(F)F + C → C=N + CC(F)(F)F                                    -1.2
O=C(C=CCS)CS + C → CC=CCS + O=CCS                                    9.8
O=C(C=CCS)CS + O → OC(O)(C=CCS)CS                                    -6.7
O=C(C=CCS)CS + CO → COC(O)(C=CCS)CS                                  -7.1
O=C(C=CCS)CS + O → O=C(CS)CC(O)CS                                    -11.7
O=C(C=CCS)CS + ClCl → O=C(C=CCS)C(S)Cl + Cl                          -25.9
O=C(C=CCS)CS + C=CC=C → O=C(CS)C1CC=CCC1CS                           -38.4
O=C(C=CCS)CS + [H][H] → O=C(CS)CCCS                                  -28.4
O=C(C=CCS)CS + Cl → O=C(CS)CC(Cl)CS                                  -14.9
CC(=O)NCC(=O)S + C → CC + O=CNCC(=O)S                                9.1
CC(=O)NCC(=O)S + C → CC(=O)S + CNC(C)=O                              3.6
CC(=O)NCC(=O)S + ClCl → CC(=O)NC(Cl)C(=O)S + Cl                      -27.4
CC(=O)NCC(=O)S + O → CC(=O)O + NCC(=O)S                              4.8
CC(=O)NCC(=O)S + ClCl → O=C(S)CNC(=O)CCl + Cl                        -26.3
CSC1CCC(O)CC1 + OO → CS(=O)C1CCC(O)CC1 + O                           -52.3
CSC1CCC(O)CC1 → CSC1CC=CCC1 + O                                      10.4
CSC1CCC(O)CC1 + ClCl → OC1CCC(SCCl)CC1 + Cl                          -27.8
CSC1CCC(O)CC1 → CSC1CCC(=O)CC1 + [H][H]                              15.3
CSC1CCC(O)CC1 + ClCl → CSC1CCC(O)C(Cl)C1 + Cl                        -32.5
C=Cn1cccn1 + O → OCCn1cccn1                                          -9.5
C=Cn1cccn1 + [H][H] → CCn1cccn1                                      -29.1
C=Cn1cccn1 + Br → BrCCn1cccn1                                        -15.1
C=Cn1cccn1 + ClCl → C=Cn1cc(Cl)cn1 + Cl                              -25.6
C=Cn1cccn1 + BrBr → BrCC(Br)n1cccn1                                  -25.6
C=Cn1cccn1 + C=CC=C → C1=CCC(n2cccn2)CC1                             -39.7
C=Cn1cccn1 + ClCl → C=Cn1nccc1Cl + Cl                                -26.0
C=Cn1cccn1 + O → CC(O)n1cccn1                                        -14.3
N#Cc1cc(S)[nH]n1 + O[N+](=O)[O-] → N#Cc1n[nH]c(S)c1[N+](=O)[O-] + O  -23.5
N#Cc1cc(S)[nH]n1 + C → C#N + Cc1cc(S)[nH]n1                          5.1
N#Cc1cc(S)[nH]n1 + ClCl → N#Cc1n[nH]c(S)c1Cl + Cl                    -24.4
N#Cc1cc(S)[nH]n1 + O → NC(=O)c1cc(S)[nH]n1                           -22.7
CC(=O)OCOC=O + ClCl → CC(=O)OC(Cl)OC=O + Cl                          -27.3
CC(=O)OCOC=O + OO → CC(=O)OCOC(=O)O + O                              -81.5
CC(=O)OCOC=O + O → CC(=O)OCO + O=CO                                  -2.1
CC(=O)OCOC=O + C → CC + O=COCOC=O                                    10.6
CC(=O)OCOC=O + O → CC(=O)O + O=COCO                                  -1.7
CC(=O)OCOC=O + ClCl → O=COCOC(=O)CCl + Cl                            -22.5
C#CC=CCCO + BrBr → C#CC(Br)C(Br)CCO                                  -23.3
C#CC=CCCO + ClCl → C#CC=CC(Cl)CO + Cl                                -30.5
C#CC=CCCO + [H][H] → C#CCCCCO                                        -26.0
C#CC=CCCO + Cl → C#CCC(Cl)CCO                                        -13.2
C#CC=CCCO + Br → C#CCC(Br)CCO                                        -15.0
C#CC=CCCO + [H][H] → C=CC=CCCO                                       -42.5
C#CC=CCCO + Cl → C#CC(Cl)CCCO                                        -8.9
C#CC=CCCO → C#CC=CC=C + O                                            4.9